Reaction enthalpies from bond strengths (calculated, gas phase, 298.15 K, bond dissociation enthalpies in kcal/mol, ±0.6 kcal/mol):

CC(C)CC=CCc1ccccc1 + chlorine, ClCl -> CC(C)Cl + ClCC=CCc1ccccc1; broken C-C in CC(C)CC=CCc1ccccc1 73.9, Cl-Cl in chlorine, ClCl 57.8; formed C-Cl in CC(C)Cl 85.3, C-Cl in ClCC=CCc1ccccc1 70.1; ΔH 131.7 - 155.4 = -23.7 kcal/mol